**Bond dissociation enthalpies, computed (gas phase, 298.15 K, ±0.03 eV)**

**CS(=O)(=O)COC(=O)CCc1ccccc1**

| bond | radicals formed | bond dissociation enthalpy (eV) |
| --- | --- | --- |
| C-S | [CH3] + O=C(CCc1ccccc1)OC[S](=O)=O | 3.197 |
| C-S | C[S](=O)=O + [CH2]OC(=O)CCc1ccccc1 | 3.015 |
| C-O | [CH2]S(C)(=O)=O + [O]C(=O)CCc1ccccc1 | 3.914 |
| C-O | CS(=O)(=O)C[O] + O=[C]CCc1ccccc1 | 4.437 |
| C-C | CS(=O)(=O)CO[C]=O + [CH2]Cc1ccccc1 | 4.272 |
| C-C | [CH2]C(=O)OCS(C)(=O)=O + [CH2]c1ccccc1 | 3.332 |
| C-C | [CH2]CC(=O)OCS(C)(=O)=O + [c]1ccccc1 | 4.577 |
| C-H | [CH2]S(=O)(=O)COC(=O)CCc1ccccc1 + [H] | 4.546 |
| C-H | CS(=O)(=O)[CH]OC(=O)CCc1ccccc1 + [H] | 4.339 |
| C-H | CS(=O)(=O)COC(=O)[CH]Cc1ccccc1 + [H] | 4.156 |
| C-H | CS(=O)(=O)COC(=O)C[CH]c1ccccc1 + [H] | 3.891 |
| C-H | CS(=O)(=O)COC(=O)CCc1[c]cccc1 + [H] | 4.934 |
| C-H | CS(=O)(=O)COC(=O)CCc1c[c]ccc1 + [H] | 4.905 |
| C-H | CS(=O)(=O)COC(=O)CCc1cc[c]cc1 + [H] | 4.899 |

**CSCNC(=O)NCc1ccccc1**

| bond | radicals formed | bond dissociation enthalpy (eV) |
| --- | --- | --- |
| C-S | [CH3] + O=C(NC[S])NCc1ccccc1 | 3.255 |
| C-S | C[S] + [CH2]NC(=O)NCc1ccccc1 | 2.987 |
| C-N | [CH2]SC + [NH]C(=O)NCc1ccccc1 | 3.668 |
| C-N | CSC[NH] + O=[C]NCc1ccccc1 | 4.123 |
| C-N | CSCN[C]=O + [NH]Cc1ccccc1 | 4.134 |
| C-N | CSCNC([NH])=O + [CH2]c1ccccc1 | 3.435 |
| C-C | [CH2]NC(=O)NCSC + [c]1ccccc1 | 4.204 |
| C-H | [CH2]SCNC(=O)NCc1ccccc1 + [H] | 4.098 |
| C-H | CS[CH]NC(=O)NCc1ccccc1 + [H] | 3.984 |
| N-H | CSC[N]C(=O)NCc1ccccc1 + [H] | 4.393 |
| N-H | CSCNC(=O)[N]Cc1ccccc1 + [H] | 4.403 |
| C-H | CSCNC(=O)N[CH]c1ccccc1 + [H] | 3.613 |
| C-H | CSCNC(=O)NCc1[c]cccc1 + [H] | 4.866 |
| C-H | CSCNC(=O)NCc1c[c]ccc1 + [H] | 4.880 |
| C-H | CSCNC(=O)NCc1cc[c]cc1 + [H] | 4.896 |